# Calculated interaction energies (gas phase, molecules kept rigid in the shapes that they have in contact, zero with the same shapes far apart, from a machine-learned potential, ±0.1 kcal/mol)

## C=CC(=O)OC and acetic acid (CC(=O)O), O···H

| distance (Å) | energy (kcal/mol) |
| --- | --- |
| 1.41 | -1.2 |
| 1.61 | -6.3 |
| 1.81 | -7.4 |
| 2.01 | -6.8 |
| 2.21 | -5.8 |
| 2.51 | -4.2 |
| 2.81 | -2.9 |
| 3.31 | -1.6 |
| 3.81 | -0.9 |
| 4.81 | -0.3 |
| 5.81 | -0.1 |
| 7.81 | 0.0 |

## C[P@@H]O and ammonia (N), H···N

| distance (Å) | energy (kcal/mol) |
| --- | --- |
| 1.45 | -3.0 |
| 1.65 | -8.3 |
| 1.85 | -9.5 |
| 2.05 | -8.9 |
| 2.25 | -7.7 |
| 2.55 | -5.8 |
| 2.85 | -4.2 |
| 3.35 | -2.5 |
| 3.85 | -1.5 |
| 4.85 | -0.6 |
| 5.85 | -0.3 |
| 7.85 | -0.1 |

## CSCOCN and OC=O, O···H

| distance (Å) | energy (kcal/mol) |
| --- | --- |
| 1.31 | -2.3 |
| 1.51 | -9.8 |
| 1.71 | -11.4 |
| 1.91 | -10.6 |
| 2.11 | -9.0 |
| 2.41 | -6.6 |
| 2.71 | -4.7 |
| 3.21 | -2.6 |
| 3.71 | -1.4 |
| 4.71 | -0.5 |
| 5.71 | -0.2 |
| 7.71 | 0.0 |

## O=C(O)OCF and ethylene oxide (C1CO1), H···O

| distance (Å) | energy (kcal/mol) |
| --- | --- |
| 1.28 | -2.2 |
| 1.48 | -11.0 |
| 1.68 | -12.9 |
| 1.88 | -11.9 |
| 2.08 | -10.2 |
| 2.38 | -7.5 |
| 2.68 | -5.4 |
| 3.18 | -3.1 |
| 3.68 | -1.9 |
| 4.68 | -0.8 |
| 5.68 | -0.4 |
| 7.68 | -0.2 |

## C=C=CC(=O)O and 2-pyridone (O=c1cccc[nH]1), C···N

| distance (Å) | energy (kcal/mol) |
| --- | --- |
| 2.70 | -3.6 |
| 2.90 | -6.7 |
| 3.10 | -7.5 |
| 3.30 | -7.1 |
| 3.50 | -6.2 |
| 3.80 | -4.9 |
| 4.10 | -3.8 |
| 4.60 | -2.4 |
| 5.10 | -1.6 |
| 6.10 | -0.8 |
| 7.10 | -0.5 |
| 9.10 | -0.2 |

## O=CC[P@@H]O and thiophene (c1ccsc1), P···S

| distance (Å) | energy (kcal/mol) |
| --- | --- |
| 3.54 | -2.9 |
| 3.74 | -4.8 |
| 3.94 | -5.2 |
| 4.14 | -5.0 |
| 4.34 | -4.4 |
| 4.64 | -3.5 |
| 4.94 | -2.7 |
| 5.44 | -1.7 |
| 5.94 | -1.1 |
| 6.94 | -0.5 |
| 7.94 | -0.2 |
| 9.94 | -0.1 |